# Bonds broken and formed, computed (isolated molecules, 298.15 K, bond dissociation enthalpies in kJ/mol, from a machine-learned potential, ±3 kJ/mol)

COC(=O)c1ccc(Cc2ccccc2)cc1 + N -> Nc1ccc(Cc2ccccc2)cc1 + COC=O
Broken: C-C in COC(=O)c1ccc(Cc2ccccc2)cc1 453, N-H in N 449
Formed: C-N in Nc1ccc(Cc2ccccc2)cc1 435, C-H in COC=O 416
ΔH = 902 - 851 = 51 kJ/mol